## Bond lengths and angles of COC(=O)/C=C\CC(F)(F)F (computed, isolated molecules, atoms numbered as in the SMILES, hydrogens last)

| bond | length (Å) |
| --- | --- |
| C1-O2 | 1.432 |
| O2-C3 | 1.342 |
| C3=O4 | 1.209 |
| C3-C5 | 1.475 |
| C5=C6 | 1.337 |
| C6-C7 | 1.500 |
| C7-C8 | 1.502 |
| C8-F9 | 1.335 |
| C8-F10 | 1.341 |
| C8-F11 | 1.341 |
| C1-H12 | 1.083 |
| C1-H13 | 1.087 |
| C1-H14 | 1.087 |
| C5-H15 | 1.079 |
| C6-H16 | 1.083 |
| C7-H17 | 1.088 |
| C7-H18 | 1.089 |

| angle | value (degrees) |
| --- | --- |
| C1-O2-C3 | 114.4 |
| O2-C3-O4 | 123.4 |
| O2-C3-C5 | 110.9 |
| O4-C3-C5 | 125.7 |
| C3-C5-C6 | 122.9 |
| C5-C6-C7 | 125.7 |
| C6-C7-C8 | 111.5 |
| C7-C8-F9 | 111.4 |
| C7-C8-F10 | 111.9 |
| C7-C8-F11 | 111.9 |
| F9-C8-F10 | 107.3 |
| F9-C8-F11 | 107.3 |
| F10-C8-F11 | 106.8 |